Bond lengths and angles, calculated (isolated molecules, atoms numbered as in the SMILES, hydrogens last):

O[C@H](F)/C=C\c1ccc(Cl)cc1

{"bond": "O1-C2", "length_angstrom": 1.379}
{"bond": "C2-F3", "length_angstrom": 1.398}
{"bond": "C2-C4", "length_angstrom": 1.489}
{"bond": "C4=C5", "length_angstrom": 1.338}
{"bond": "C5-C6", "length_angstrom": 1.471}
{"bond": "C6:C7", "length_angstrom": 1.398}
{"bond": "C7:C8", "length_angstrom": 1.389}
{"bond": "C8:C9", "length_angstrom": 1.388}
{"bond": "C9-Cl10", "length_angstrom": 1.730}
{"bond": "C9:C11", "length_angstrom": 1.389}
{"bond": "C11:C12", "length_angstrom": 1.387}
{"bond": "C12:C6", "length_angstrom": 1.399}
{"bond": "O1-H13", "length_angstrom": 0.960}
{"bond": "C2-H14", "length_angstrom": 1.090}
{"bond": "C4-H15", "length_angstrom": 1.082}
{"bond": "C5-H16", "length_angstrom": 1.084}
{"bond": "C7-H17", "length_angstrom": 1.080}
{"bond": "C8-H18", "length_angstrom": 1.080}
{"bond": "C11-H19", "length_angstrom": 1.080}
{"bond": "C12-H20", "length_angstrom": 1.082}

{"angle": "O1-C2-F3", "value_degrees": 108.8}
{"angle": "O1-C2-C4", "value_degrees": 107.8}
{"angle": "F3-C2-C4", "value_degrees": 110.0}
{"angle": "C2-C4-C5", "value_degrees": 125.4}
{"angle": "C4-C5-C6", "value_degrees": 127.4}
{"angle": "C5-C6-C7", "value_degrees": 122.7}
{"angle": "C5-C6-C12", "value_degrees": 118.8}
{"angle": "C7-C6-C12", "value_degrees": 118.4}
{"angle": "C6-C7-C8", "value_degrees": 120.8}
{"angle": "C7-C8-C9", "value_degrees": 119.4}
{"angle": "C8-C9-Cl10", "value_degrees": 119.5}
{"angle": "C8-C9-C11", "value_degrees": 121.0}
{"angle": "Cl10-C9-C11", "value_degrees": 119.4}
{"angle": "C9-C11-C12", "value_degrees": 119.0}

OC(O)/C=C/[SiH3]

{"bond": "O1-C2", "length_angstrom": 1.400}
{"bond": "C2-O3", "length_angstrom": 1.409}
{"bond": "C2-C4", "length_angstrom": 1.501}
{"bond": "C4=C5", "length_angstrom": 1.337}
{"bond": "C5-Si6", "length_angstrom": 1.853}
{"bond": "O1-H7", "length_angstrom": 0.960}
{"bond": "C2-H8", "length_angstrom": 1.092}
{"bond": "O3-H9", "length_angstrom": 0.962}
{"bond": "C4-H10", "length_angstrom": 1.085}
{"bond": "C5-H11", "length_angstrom": 1.085}
{"bond": "Si6-H12", "length_angstrom": 1.476}
{"bond": "Si6-H13", "length_angstrom": 1.477}
{"bond": "Si6-H14", "length_angstrom": 1.476}

{"angle": "O1-C2-O3", "value_degrees": 111.6}
{"angle": "O1-C2-C4", "value_degrees": 109.0}
{"angle": "O3-C2-C4", "value_degrees": 111.0}
{"angle": "C2-C4-C5", "value_degrees": 125.0}
{"angle": "C4-C5-Si6", "value_degrees": 122.3}

OC(O)/C=C\[SiH3]

{"bond": "O1-C2", "length_angstrom": 1.405}
{"bond": "C2-O3", "length_angstrom": 1.404}
{"bond": "C2-C4", "length_angstrom": 1.502}
{"bond": "C4=C5", "length_angstrom": 1.338}
{"bond": "C5-Si6", "length_angstrom": 1.870}
{"bond": "O1-H7", "length_angstrom": 0.963}
{"bond": "C2-H8", "length_angstrom": 1.093}
{"bond": "O3-H9", "length_angstrom": 0.960}
{"bond": "C4-H10", "length_angstrom": 1.084}
{"bond": "C5-H11", "length_angstrom": 1.085}
{"bond": "Si6-H12", "length_angstrom": 1.475}
{"bond": "Si6-H13", "length_angstrom": 1.479}
{"bond": "Si6-H14", "length_angstrom": 1.472}

{"angle": "O1-C2-O3", "value_degrees": 111.8}
{"angle": "O1-C2-C4", "value_degrees": 112.4}
{"angle": "O3-C2-C4", "value_degrees": 106.7}
{"angle": "C2-C4-C5", "value_degrees": 123.5}
{"angle": "C4-C5-Si6", "value_degrees": 127.2}

OC(O)/C=C\c1ccc(C(F)(F)F)cc1

{"bond": "O1-C2", "length_angstrom": 1.404}
{"bond": "C2-O3", "length_angstrom": 1.412}
{"bond": "C2-C4", "length_angstrom": 1.497}
{"bond": "C4=C5", "length_angstrom": 1.338}
{"bond": "C5-C6", "length_angstrom": 1.471}
{"bond": "C6:C7", "length_angstrom": 1.398}
{"bond": "C7:C8", "length_angstrom": 1.390}
{"bond": "C8:C9", "length_angstrom": 1.389}
{"bond": "C9-C10", "length_angstrom": 1.499}
{"bond": "C10-F11", "length_angstrom": 1.338}
{"bond": "C10-F12", "length_angstrom": 1.336}
{"bond": "C10-F13", "length_angstrom": 1.342}
{"bond": "C9:C14", "length_angstrom": 1.392}
{"bond": "C14:C15", "length_angstrom": 1.385}
{"bond": "C15:C6", "length_angstrom": 1.400}
{"bond": "O1-H16", "length_angstrom": 0.960}
{"bond": "C2-H17", "length_angstrom": 1.090}
{"bond": "O3-H18", "length_angstrom": 0.962}
{"bond": "C4-H19", "length_angstrom": 1.083}
{"bond": "C5-H20", "length_angstrom": 1.084}
{"bond": "C7-H21", "length_angstrom": 1.080}
{"bond": "C8-H22", "length_angstrom": 1.080}
{"bond": "C14-H23", "length_angstrom": 1.080}
{"bond": "C15-H24", "length_angstrom": 1.082}

{"angle": "O1-C2-O3", "value_degrees": 111.0}
{"angle": "O1-C2-C4", "value_degrees": 105.9}
{"angle": "O3-C2-C4", "value_degrees": 113.1}
{"angle": "C2-C4-C5", "value_degrees": 126.4}
{"angle": "C4-C5-C6", "value_degrees": 127.7}
{"angle": "C5-C6-C7", "value_degrees": 123.0}
{"angle": "C5-C6-C15", "value_degrees": 118.4}
{"angle": "C7-C6-C15", "value_degrees": 118.6}
{"angle": "C6-C7-C8", "value_degrees": 120.5}
{"angle": "C7-C8-C9", "value_degrees": 120.0}
{"angle": "C8-C9-C10", "value_degrees": 120.3}
{"angle": "C8-C9-C14", "value_degrees": 120.3}
{"angle": "C10-C9-C14", "value_degrees": 119.4}
{"angle": "C9-C10-F11", "value_degrees": 111.9}

OC(O)/C=C\c1ccc(Cl)cc1

{"bond": "O1-C2", "length_angstrom": 1.412}
{"bond": "C2-O3", "length_angstrom": 1.404}
{"bond": "C2-C4", "length_angstrom": 1.497}
{"bond": "C4=C5", "length_angstrom": 1.339}
{"bond": "C5-C6", "length_angstrom": 1.470}
{"bond": "C6:C7", "length_angstrom": 1.399}
{"bond": "C7:C8", "length_angstrom": 1.390}
{"bond": "C8:C9", "length_angstrom": 1.388}
{"bond": "C9-Cl10", "length_angstrom": 1.731}
{"bond": "C9:C11", "length_angstrom": 1.389}
{"bond": "C11:C12", "length_angstrom": 1.387}
{"bond": "C12:C6", "length_angstrom": 1.399}
{"bond": "O1-H13", "length_angstrom": 0.962}
{"bond": "C2-H14", "length_angstrom": 1.091}
{"bond": "O3-H15", "length_angstrom": 0.960}
{"bond": "C4-H16", "length_angstrom": 1.083}
{"bond": "C5-H17", "length_angstrom": 1.084}
{"bond": "C7-H18", "length_angstrom": 1.081}
{"bond": "C8-H19", "length_angstrom": 1.080}
{"bond": "C11-H20", "length_angstrom": 1.080}
{"bond": "C12-H21", "length_angstrom": 1.082}

{"angle": "O1-C2-O3", "value_degrees": 111.0}
{"angle": "O1-C2-C4", "value_degrees": 113.2}
{"angle": "O3-C2-C4", "value_degrees": 105.9}
{"angle": "C2-C4-C5", "value_degrees": 126.4}
{"angle": "C4-C5-C6", "value_degrees": 128.1}
{"angle": "C5-C6-C7", "value_degrees": 123.2}
{"angle": "C5-C6-C12", "value_degrees": 118.4}
{"angle": "C7-C6-C12", "value_degrees": 118.3}
{"angle": "C6-C7-C8", "value_degrees": 120.8}
{"angle": "C7-C8-C9", "value_degrees": 119.5}
{"angle": "C8-C9-Cl10", "value_degrees": 119.5}
{"angle": "C8-C9-C11", "value_degrees": 121.0}
{"angle": "Cl10-C9-C11", "value_degrees": 119.5}
{"angle": "C9-C11-C12", "value_degrees": 119.0}

OC(O)/C=C/c1ccc(F)cc1

{"bond": "O1-C2", "length_angstrom": 1.402}
{"bond": "C2-O3", "length_angstrom": 1.409}
{"bond": "C2-C4", "length_angstrom": 1.497}
{"bond": "C4=C5", "length_angstrom": 1.336}
{"bond": "C5-C6", "length_angstrom": 1.467}
{"bond": "C6:C7", "length_angstrom": 1.400}
{"bond": "C7:C8", "length_angstrom": 1.386}
{"bond": "C8:C9", "length_angstrom": 1.385}
{"bond": "C9-F10", "length_angstrom": 1.343}
{"bond": "C9:C11", "length_angstrom": 1.381}
{"bond": "C11:C12", "length_angstrom": 1.390}
{"bond": "C12:C6", "length_angstrom": 1.397}
{"bond": "O1-H13", "length_angstrom": 0.960}
{"bond": "C2-H14", "length_angstrom": 1.092}
{"bond": "O3-H15", "length_angstrom": 0.962}
{"bond": "C4-H16", "length_angstrom": 1.083}
{"bond": "C5-H17", "length_angstrom": 1.083}
{"bond": "C7-H18", "length_angstrom": 1.081}
{"bond": "C8-H19", "length_angstrom": 1.080}
{"bond": "C11-H20", "length_angstrom": 1.079}
{"bond": "C12-H21", "length_angstrom": 1.082}

{"angle": "O1-C2-O3", "value_degrees": 111.4}
{"angle": "O1-C2-C4", "value_degrees": 109.2}
{"angle": "O3-C2-C4", "value_degrees": 111.2}
{"angle": "C2-C4-C5", "value_degrees": 124.2}
{"angle": "C4-C5-C6", "value_degrees": 126.1}
{"angle": "C5-C6-C7", "value_degrees": 123.0}
{"angle": "C5-C6-C12", "value_degrees": 118.8}
{"angle": "C7-C6-C12", "value_degrees": 118.2}
{"angle": "C6-C7-C8", "value_degrees": 121.1}
{"angle": "C7-C8-C9", "value_degrees": 118.7}
{"angle": "C8-C9-F10", "value_degrees": 118.8}
{"angle": "C8-C9-C11", "value_degrees": 122.1}
{"angle": "F10-C9-C11", "value_degrees": 119.1}
{"angle": "C9-C11-C12", "value_degrees": 118.3}